## Tautomers (computed, isolated molecules, 298.15 K, ±0.5 kcal/mol)

tautomer A,tautomer B,ΔH (A to B) (kcal/mol),ΔG (A to B) (kcal/mol)
O=C(Cc1ccc(Cl)cc1)NO,O=NC(O)Cc1ccc(Cl)cc1,24.6,24.7
O=C(Cc1ccc(Cl)cc1)NO,ONC(O)=Cc1ccc(Cl)cc1,19.3,19.4
O=C(Cc1ccc(Cl)cc1)NO,ON=C(O)Cc1ccc(Cl)cc1,2.1,2.0